Computed positions (pm), relaxed positions (pm), forces (nN, ±0.014) and work on the way back, half of force times distance (zJ), distorted molecules. Atoms in the order of the SMILES, hydrogens last

## N#Cc1ccc(COP(=O)(O)O)cc1

atom x y z x0 y0 z0 Fx Fy Fz work
N1 423.9 283.5 235.3 420.1 281.9 222.2 -11.733 -6.897 -2.240 42
C2 317.8 218.6 209.6 327.8 219.3 190.9 13.708 7.896 1.138 61
C3 215.8 138.6 148.7 213.7 141.5 152.1 9.537 3.083 9.381 10
C4 182.8 39.8 223.7 184.1 23.5 220.3 -3.720 -14.046 5.068 103
C5 62.1 -55.9 179.5 73.9 -51.6 181.7 10.287 1.052 9.021 73
C6 -11.5 -19.4 79.0 -6.9 -9.9 76.3 16.963 14.739 2.686 105
C7 -105.9 -94.5 53.5 -124.9 -92.3 34.3 -22.255 -4.966 -15.001 350
O8 -91.1 -163.3 -95.6 -98.1 -156.6 -92.4 1.318 -0.339 6.283 4
P9 -182.9 -102.9 -199.1 -175.7 -107.2 -219.4 1.752 2.804 -13.404 136
O10 -178.4 40.9 -247.8 -181.6 37.1 -239.9 -1.829 -2.514 5.128 28
O11 -323.4 -182.1 -200.8 -315.9 -178.0 -203.3 -3.919 6.020 -1.992 0
O12 -118.2 -170.4 -340.2 -107.1 -190.0 -334.3 4.510 -1.741 -1.197 39
C13 36.4 105.8 26.6 23.2 108.6 8.7 -11.012 -0.159 -10.541 167
C14 136.1 184.0 62.2 133.1 184.0 46.2 -5.471 10.883 -13.759 118
H15 256.0 9.0 306.2 247.1 -8.6 301.9 -2.598 0.317 -1.797 13
H16 49.4 -151.5 232.0 50.8 -143.6 233.8 0.099 1.003 0.003 4
H17 -216.6 -13.3 9.4 -214.1 -30.3 25.6 4.243 -3.375 3.013 58
H18 -139.8 -163.6 119.7 -144.2 -172.2 105.4 -1.233 -3.516 2.179 2
H19 -401.3 -114.4 -250.1 -384.4 -131.9 -252.4 5.824 -4.623 3.393 86
H20 -16.5 -166.4 -385.5 -38.3 -139.2 -378.2 -7.104 0.553 4.635 102
H21 -37.6 135.5 -76.0 -39.4 139.9 -73.8 3.607 -0.668 4.904 1
H22 156.0 293.1 -0.1 157.1 275.8 -5.6 -0.972 -5.507 3.104 39

Sum of the work: 1542 zJ. Energy above the relaxed shape: 1594 zJ

## CC[C@@H]1CC[C@H]1N

atom x y z x0 y0 z0 Fx Fy Fz work
C1 -24.6 259.8 -8.1 -20.6 263.2 2.5 2.074 0.947 7.829 47
C2 -73.4 112.3 -38.6 -74.6 128.5 -43.4 -23.419 35.938 -18.178 349
C3 -13.1 24.2 5.1 -4.0 12.3 22.6 17.988 -31.445 22.197 463
C4 127.7 -2.3 -8.1 143.1 -19.3 -13.6 12.144 -5.858 -6.867 162
C5 109.3 -166.9 -8.7 109.2 -169.4 0.2 -5.955 9.754 8.135 24
C6 -37.6 -142.0 -27.3 -39.5 -131.1 -20.3 -0.972 9.316 -5.521 32
N7 -149.7 -174.1 48.9 -148.0 -195.7 50.1 -2.663 -11.065 -2.990 115
H8 -48.1 289.0 121.5 -35.0 276.2 109.8 1.344 -2.125 -5.398 54
H9 88.5 263.5 -13.8 86.3 271.2 -17.7 -2.105 0.631 -0.310 5
H10 -76.2 349.2 -44.6 -70.4 345.6 -48.1 0.241 -1.195 -1.499 5
H11 -64.5 121.5 -159.3 -63.1 119.1 -151.8 -0.862 -1.082 3.234 13
H12 -185.5 139.0 -10.1 -181.6 121.6 -22.5 2.709 -3.010 -1.335 40
H13 -11.7 35.4 153.6 -13.5 18.9 131.5 -0.830 -0.860 -5.329 67
H14 225.4 11.7 52.4 221.5 21.2 49.8 -3.590 1.589 -0.337 15
H15 179.3 11.6 -123.1 163.5 7.5 -117.4 -2.923 0.459 4.089 34
H16 128.0 -200.0 89.9 125.3 -203.8 102.4 0.058 -0.402 2.362 15
H17 157.3 -227.6 -62.4 154.8 -239.7 -69.2 5.899 -6.926 -8.172 62
H18 -61.7 -125.5 -148.2 -63.0 -131.5 -127.0 0.427 -1.711 4.795 56
H19 -125.1 -203.4 141.1 -124.7 -206.1 148.0 1.034 0.999 1.848 5
H20 -163.6 -291.9 15.1 -165.1 -288.5 13.6 -0.596 6.046 1.450 10

Sum of the work: 1575 zJ. Energy above the relaxed shape: 1522 zJ

## O=C[C@@H](/C=C\Cl)c1ccco1

atom x y z x0 y0 z0 Fx Fy Fz work
O1 243.2 101.4 -177.0 240.3 105.1 -174.0 -2.141 -1.398 5.580 9
C2 203.1 61.2 -64.3 204.9 58.7 -68.7 3.501 -0.550 -5.626 16
C3 66.8 78.7 -8.9 67.5 80.1 -7.3 -0.535 1.807 2.093 3
C4 -21.5 160.2 -96.0 -21.7 160.5 -96.8 -1.100 1.154 -0.945 1
C5 -115.4 246.4 -53.8 -115.8 244.2 -54.5 0.005 -0.587 -2.139 1
Cl6 -149.5 271.4 111.3 -148.5 272.8 112.7 -0.220 0.320 0.768 1
C7 6.4 -51.2 27.8 9.3 -52.4 29.0 0.291 -0.722 -0.251 1
C8 -28.8 -111.6 144.4 -26.9 -109.1 146.8 0.326 2.024 2.245 6
C9 -77.9 -243.1 113.1 -75.9 -239.9 114.8 1.310 3.093 -0.642 6
C10 -65.7 -249.5 -20.2 -65.0 -252.1 -19.6 -0.433 -2.148 -3.265 2
O11 -14.4 -134.7 -78.4 -13.0 -138.8 -74.0 -0.912 -1.898 1.948 8
H12 269.0 -6.7 -3.9 272.3 -4.6 -8.4 -0.393 0.983 -0.360 1
H13 81.8 130.2 88.7 83.4 133.0 87.0 -0.182 -0.159 -0.708 0
H14 -9.6 148.8 -203.9 -8.2 149.5 -203.6 0.001 0.066 0.566 0
H15 -181.2 300.4 -125.1 -179.4 300.5 -120.9 1.001 -0.633 1.228 3
H16 -21.6 -60.9 244.2 -20.9 -62.7 243.6 -0.186 -1.200 -1.932 2
H17 -113.5 -313.0 182.3 -113.8 -314.2 182.6 -0.658 -1.480 0.787 1
H18 -88.5 -332.5 -89.1 -88.7 -330.7 -88.8 0.324 1.327 0.654 1

Sum of the work: 61 zJ. Energy above the relaxed shape: 62 zJ